Calculated geometry and vibrations (gas phase, Å, at the energy minimum)

N[C@H]1CN[C@]23CNCN[C@@H]2[C@@H](/C=N/O)CCO[C@H]13, C11H21N5O2:

39
C11H21N5O2
N -3.378 -0.703 2.125
C -2.280 -1.109 1.263
C -2.624 -0.859 -0.217
N -1.403 -0.403 -0.883
C -0.661 0.344 0.148
C -1.310 1.739 0.282
N -1.256 2.520 -0.940
C 0.118 2.622 -1.405
N 0.851 1.370 -1.530
C 0.800 0.588 -0.296
C 1.636 -0.696 -0.444
C 2.708 -0.532 -1.473
N 2.748 -1.343 -2.452
O 3.844 -1.061 -3.286
C 2.277 -1.117 0.884
C 1.319 -1.014 2.062
O 0.022 -1.474 1.721
C -0.905 -0.429 1.462
H -3.179 -0.921 3.092
H -3.535 0.295 2.069
H -2.109 -2.172 1.431
H -3.019 -1.744 -0.710
H -3.392 -0.086 -0.282
H -0.862 -1.217 -1.149
H -0.781 2.288 1.067
H -2.350 1.655 0.599
H -1.798 2.032 -1.645
H 0.128 3.125 -2.370
H 0.661 3.246 -0.690
H 0.447 0.821 -2.282
H 1.270 1.216 0.470
H 1.004 -1.515 -0.787
H 3.455 0.252 -1.369
H 3.760 -1.729 -3.970
H 3.149 -0.489 1.089
H 2.636 -2.141 0.783
H 1.675 -1.629 2.888
H 1.257 0.017 2.423
H -0.921 0.250 2.324

Frequencies (harmonic, cm-1): 36, 53, 78, 131, 149, 152, 199, 206, 238, 245, 260, 272, 288, 305, 325, 351, 372, 384, 390, 423, 456, 475, 506, 531, 556, 594, 614, 644, 672, 710, 789, 819, 828, 840, 846, 859, 903, 918, 926, 944, 953, 969, 986, 1001, 1033, 1048, 1069, 1078, 1089, 1091, 1115, 1128, 1134, 1142, 1152, 1170, 1175, 1185, 1205, 1225, 1238, 1259, 1263, 1283, 1296, 1300, 1303, 1326, 1335, 1343, 1356, 1368, 1381, 1384, 1388, 1395, 1401, 1418, 1431, 1443, 1470, 1481, 1490, 1492, 1500, 1516, 1518, 1524, 1659, 1704, 2985, 2995, 3017, 3025, 3029, 3037, 3045, 3071, 3078, 3079, 3082, 3096, 3116, 3124, 3131, 3497, 3500, 3504, 3510, 3590, 3847
Zero-point energy: 902.3 kJ/mol
Entropy at 298.15 K (vibrations below 60 cm^-1 counted as 60): 526.2 J/(mol K)
Rotational constants (GHz): 0.634, 0.322, 0.261

N[C@H]1CN[C@H]2[C@H](C1)[C@H]2C(F)(F)F, C7H11F3N2:

23
C7H11F3N2
N -2.345 -0.260 1.071
C -1.489 0.842 0.623
C -0.224 0.887 1.530
N 0.749 -0.236 1.392
C 0.451 -0.847 0.132
C 0.275 0.217 -0.891
C -1.167 0.644 -0.905
C 1.147 -0.971 -1.207
C 2.601 -0.728 -1.439
F 3.316 -1.823 -1.145
F 3.096 0.276 -0.714
F 2.844 -0.442 -2.729
H -3.199 -0.282 0.529
H -2.619 -0.119 2.036
H -1.972 1.818 0.753
H -0.554 0.939 2.570
H 0.296 1.824 1.323
H 0.634 -0.895 2.148
H -0.388 -1.534 0.151
H 0.926 1.049 -0.648
H -1.338 1.562 -1.466
H -1.825 -0.130 -1.303
H 0.786 -1.793 -1.810

Frequencies (harmonic, cm-1): 50, 91, 106, 161, 221, 286, 296, 316, 330, 383, 426, 455, 518, 521, 558, 612, 695, 709, 755, 795, 811, 861, 905, 916, 935, 956, 976, 992, 1040, 1079, 1101, 1136, 1156, 1179, 1190, 1200, 1216, 1236, 1269, 1296, 1310, 1314, 1363, 1378, 1385, 1398, 1444, 1473, 1489, 1500, 1537, 1657, 2980, 3038, 3053, 3080, 3104, 3113, 3149, 3180, 3489, 3552, 3576
Zero-point energy: 492.3 kJ/mol
Entropy at 298.15 K (vibrations below 60 cm^-1 counted as 60): 424.2 J/(mol K)
Rotational constants (GHz): 2.144, 0.536, 0.504

N[C@H]1CN[C@H]2[C@@H](C1)[C@@H]2C(F)(F)F, C7H11F3N2:

23
C7H11F3N2
N -2.736 -1.296 -0.428
C -1.403 -0.853 -0.042
C -0.284 -1.835 -0.386
N 1.031 -1.431 0.091
C 1.385 -0.064 -0.174
C 0.321 0.921 -0.581
C -1.113 0.473 -0.731
C 0.945 1.025 0.779
C 1.860 2.155 1.085
F 2.602 2.510 0.027
F 2.710 1.852 2.077
F 1.187 3.247 1.477
H -2.775 -1.453 -1.428
H -2.962 -2.176 0.017
H -1.414 -0.710 1.043
H -0.503 -2.820 0.028
H -0.247 -1.944 -1.476
H 1.144 -1.652 1.069
H 2.359 0.079 -0.623
H 0.646 1.674 -1.285
H -1.800 1.242 -0.376
H -1.313 0.334 -1.799
H 0.359 0.720 1.635

Frequencies (harmonic, cm-1): 51, 81, 112, 186, 204, 251, 265, 288, 341, 384, 406, 433, 474, 504, 553, 572, 650, 684, 742, 828, 837, 851, 890, 907, 946, 1002, 1030, 1036, 1064, 1084, 1122, 1142, 1148, 1163, 1187, 1204, 1213, 1251, 1277, 1299, 1318, 1329, 1352, 1379, 1386, 1393, 1435, 1482, 1488, 1500, 1505, 1659, 3006, 3017, 3030, 3083, 3090, 3156, 3175, 3184, 3489, 3558, 3578
Zero-point energy: 492.0 kJ/mol
Entropy at 298.15 K (vibrations below 60 cm^-1 counted as 60): 428.7 J/(mol K)
Rotational constants (GHz): 2.020, 0.511, 0.469

N[C@H]1CN[C@@H]2[C@H](C1)[C@H]2C(F)(F)F, C7H11F3N2:

23
C7H11F3N2
N -1.792 -0.289 -1.240
C -0.559 0.361 -1.692
C -0.434 1.725 -1.019
N -0.406 1.669 0.434
C 0.572 0.756 0.967
C 1.098 -0.365 0.108
C 0.657 -0.491 -1.332
C 0.168 -0.670 1.245
C 0.696 -1.361 2.449
F -0.055 -1.115 3.533
F 0.715 -2.694 2.290
F 1.949 -0.987 2.748
H -1.868 -1.213 -1.646
H -2.599 0.233 -1.560
H -0.549 0.517 -2.778
H 0.482 2.204 -1.372
H -1.267 2.367 -1.312
H -1.324 1.420 0.773
H 1.276 1.193 1.662
H 2.131 -0.625 0.289
H 0.473 -1.538 -1.585
H 1.485 -0.158 -1.961
H -0.849 -0.938 0.998

Frequencies (harmonic, cm-1): 51, 88, 121, 184, 205, 264, 278, 290, 365, 375, 392, 413, 522, 552, 565, 577, 682, 744, 778, 798, 840, 850, 905, 919, 965, 972, 1006, 1029, 1057, 1089, 1097, 1122, 1145, 1170, 1184, 1204, 1215, 1258, 1277, 1292, 1300, 1344, 1369, 1384, 1398, 1402, 1423, 1483, 1491, 1504, 1508, 1657, 2979, 3031, 3037, 3074, 3085, 3157, 3174, 3198, 3492, 3560, 3577
Zero-point energy: 493.3 kJ/mol
Entropy at 298.15 K (vibrations below 60 cm^-1 counted as 60): 424.7 J/(mol K)
Rotational constants (GHz): 1.828, 0.572, 0.547

N[C@H]1CN[C@H]2OCN[C@H]2[C@@]2(S(=O)(=O)Nc3ncon3)CNS[C@H]12, C10H17N7O4S2:

40
C10H17N7O4S2
N -3.102 0.124 -0.131
C -1.687 -0.046 0.185
C -1.399 -1.504 0.551
N 0.019 -1.841 0.751
C 0.851 -2.026 -0.415
O 0.162 -2.706 -1.455
C 0.587 -2.188 -2.716
N 1.608 -1.193 -2.468
C 1.443 -0.756 -1.080
C 0.632 0.561 -0.950
S 1.270 1.488 0.502
O 0.509 2.682 0.698
O 2.679 1.578 0.290
N 1.010 0.505 1.815
C 0.352 0.995 2.925
N 0.728 2.131 3.598
C -0.106 2.124 4.581
O -0.952 1.095 4.595
N -0.650 0.338 3.455
C 0.940 1.536 -2.140
N -0.014 2.627 -2.124
S -1.555 1.942 -1.768
C -0.892 0.387 -1.039
H -3.663 0.121 0.709
H -3.434 -0.628 -0.723
H -1.470 0.617 1.021
H -1.832 -2.138 -0.229
H -1.904 -1.721 1.492
H 0.071 -2.676 1.317
H 1.695 -2.639 -0.084
H 0.979 -2.992 -3.336
H -0.283 -1.748 -3.207
H 2.523 -1.603 -2.575
H 2.431 -0.560 -0.669
H 0.712 -0.455 1.545
H -0.191 2.839 5.382
H 1.961 1.913 -2.100
H 0.816 0.952 -3.049
H 0.209 3.247 -1.354
H -1.052 -0.383 -1.799

Frequencies (harmonic, cm-1): 20, 48, 65, 71, 89, 101, 117, 138, 150, 181, 201, 212, 221, 253, 266, 277, 289, 308, 318, 342, 358, 377, 398, 416, 453, 483, 508, 526, 537, 553, 613, 616, 638, 667, 694, 710, 731, 743, 778, 780, 812, 838, 861, 866, 893, 908, 912, 930, 936, 946, 969, 974, 992, 999, 1010, 1024, 1036, 1052, 1062, 1093, 1102, 1118, 1123, 1148, 1149, 1161, 1182, 1194, 1203, 1221, 1240, 1250, 1260, 1282, 1309, 1316, 1336, 1343, 1346, 1375, 1382, 1384, 1399, 1408, 1422, 1430, 1450, 1459, 1480, 1485, 1494, 1511, 1516, 1559, 1559, 1640, 1656, 2965, 3020, 3028, 3032, 3042, 3083, 3099, 3099, 3102, 3115, 3144, 3277, 3493, 3510, 3553, 3562, 3593
Zero-point energy: 831.3 kJ/mol
Entropy at 298.15 K (vibrations below 60 cm^-1 counted as 60): 603.0 J/(mol K)
Rotational constants (GHz): 0.351, 0.209, 0.195

N[C@H]1CN[C@H]2OCN[C@H]2[C@@]2(S(=O)(=O)Nc3ncon3)CNS[C@@H]12, C10H17N7O4S2:

40
C10H17N7O4S2
N -2.945 -2.547 -1.381
C -1.777 -1.672 -1.438
C -2.090 -0.565 -2.439
N -1.128 0.525 -2.355
C 0.229 0.051 -2.361
O 1.063 1.097 -2.808
C 2.261 0.992 -2.048
N 1.857 0.655 -0.704
C 0.771 -0.319 -0.938
C -0.239 -0.335 0.225
S 0.594 -1.157 1.623
O -0.319 -1.244 2.711
O 1.250 -2.315 1.110
N 1.816 -0.157 2.103
C 1.739 0.878 3.008
N 2.868 1.632 3.235
C 2.434 2.466 4.121
O 1.162 2.309 4.458
N 0.681 1.228 3.692
C -0.736 1.072 0.674
N -1.947 0.927 1.455
S -2.919 -0.210 0.629
C -1.511 -1.204 -0.011
H -3.216 -2.841 -2.310
H -2.738 -3.385 -0.852
H -0.877 -2.208 -1.774
H -3.081 -0.173 -2.220
H -2.108 -1.027 -3.437
H -1.247 1.168 -3.126
H 0.362 -0.816 -3.028
H 2.889 0.191 -2.449
H 2.783 1.942 -2.094
H 1.448 1.495 -0.308
H 1.227 -1.307 -1.006
H 2.579 -0.089 1.442
H 2.980 3.256 4.606
H 0.002 1.612 1.265
H -0.961 1.623 -0.237
H -1.714 0.560 2.372
H -1.439 -2.110 0.594

Frequencies (harmonic, cm-1): 21, 29, 54, 68, 88, 129, 139, 151, 169, 185, 213, 216, 245, 254, 279, 281, 292, 305, 318, 326, 352, 359, 360, 398, 425, 451, 475, 518, 540, 573, 585, 607, 624, 655, 706, 721, 741, 747, 750, 769, 779, 798, 848, 868, 894, 912, 917, 925, 928, 944, 969, 976, 994, 1011, 1029, 1044, 1048, 1063, 1097, 1098, 1109, 1118, 1122, 1130, 1169, 1173, 1186, 1200, 1203, 1237, 1259, 1264, 1275, 1287, 1293, 1326, 1328, 1344, 1350, 1353, 1364, 1379, 1405, 1407, 1412, 1432, 1445, 1455, 1483, 1488, 1491, 1494, 1509, 1532, 1557, 1632, 1660, 2918, 2948, 2965, 3031, 3047, 3076, 3077, 3110, 3135, 3151, 3276, 3492, 3496, 3498, 3542, 3553, 3586
Zero-point energy: 831.6 kJ/mol
Entropy at 298.15 K (vibrations below 60 cm^-1 counted as 60): 601.1 J/(mol K)
Rotational constants (GHz): 0.377, 0.195, 0.164